Computed heats of reaction (isolated molecules, 298.15 K, ±2 to 4 kJ/mol)

reaction: type | heat of reaction (kJ/mol) | Gibbs energy of reaction (kJ/mol)
- C=CCSC(=O)CCCO + chlorine, ClCl = C=CCSC(=O)C(Cl)CCO + hydrogen chloride, Cl: chlorination of a saturated carbon | -113 | -110
- C=CCSC(=O)CCCO + hydrogen peroxide, OO = C=CCS(=O)C(=O)CCCO + water, O: oxidation of the sulfur atom with hydrogen peroxide | -181 | -175
- C=CCSC(=O)CCCO + hydrogen bromide, Br = O=C(CCCO)SCCCBr: addition of hydrogen bromide to the C=C bond | -71 | -26
- C=CCSC(=O)CCCO + water, O = CC(O)CSC(=O)CCCO: addition of water to the C=C bond | -56 | -5
- C=CCSC(C)=O + bromine, BrBr = CC(=O)SCC(Br)CBr: addition of bromine to the C=C bond | -118 | -70
- C=CCSC(C)=O + hydrogen, [H][H] = CCCSC(C)=O: hydrogenation of the C=C bond | -129 | -94
- CC#CCC(=O)SCCC(C)=O + hydrogen, [H][H] = CC#CCC(=O)SCCC(C)O: hydrogenation of the C=O bond | -57 | -19
- CC#CCC(=O)SCCC(C)=O + methanol, CO = CC#CCC(=O)SCCC(C)(O)OC: addition of methanol to the carbonyl group | -33 | 23
- CC#CCC(=O)SCCC(C)=O + hydrogen cyanide, C#N = CC#CCC(=O)SCCC(C)(O)C#N: addition of hydrogen cyanide to the carbonyl group | -43 | 8
- CC#CCC(=O)SCCC(C)=O + methylamine, CN = CC#CCC(=O)SCCC(C)=NC + water, O: imine formation with methylamine | -2 | 5
- CC#CCC(=O)SCN + methane, C = CC#CCC + NCSC=O: exchange of groups with methane | 31 | 23
- CC#CCC(=O)SCN + hydrogen peroxide, OO = CC#CCC(=O)S(=O)CN + water, O: oxidation of the sulfur atom with hydrogen peroxide | -175 | -172
- CC#CCC(=O)SCN + chlorine, ClCl = CC#CC(Cl)C(=O)SCN + hydrogen chloride, Cl: chlorination of a saturated carbon | -98 | -96
- CC#CCC(=O)SCc1ccc(Cl)cc1 + methane, C = CC#CC + CC(=O)SCc1ccc(Cl)cc1: exchange of groups with methane | 3 | -6
- CC#CCC(=O)SCc1ccc(Cl)cc1 + chlorine, ClCl = CC#CCC(=O)SCc1ccc(Cl)c(Cl)c1 + hydrogen chloride, Cl: chlorination of the aromatic ring | -110 | -104
- CC#CCC(=O)SCc1ccc(Cl)cc1 + chlorine, ClCl = O=C(CC#CCCl)SCc1ccc(Cl)cc1 + hydrogen chloride, Cl: chlorination of a saturated carbon | -98 | -89
- CC#CCC(=O)SCc1ccc(Cl)cc1 + nitric acid, O[N+](=O)[O-] = CC#CCC(=O)SCc1ccc(Cl)c([N+](=O)[O-])c1 + water, O: nitration of the aromatic ring with nitric acid | -96 | -87
- CC#CCSC(=O)Cc1ccc([N+](=O)[O-])cc1 + nitric acid, O[N+](=O)[O-] = CC#CCSC(=O)Cc1ccc([N+](=O)[O-])cc1[N+](=O)[O-] + water, O: nitration of the aromatic ring with nitric acid | -109 | -98
- CC#CCSC(=O)Cc1ccc([N+](=O)[O-])cc1 + chlorine, ClCl = O=C(Cc1ccc([N+](=O)[O-])cc1)SCC#CCCl + hydrogen chloride, Cl: chlorination of a saturated carbon | -104 | -95
- CC#CCSC(=O)Cc1ccc([N+](=O)[O-])cc1 + chlorine, ClCl = CC#CCSC(=O)Cc1ccc([N+](=O)[O-])cc1Cl + hydrogen chloride, Cl: chlorination of the aromatic ring | -118 | -114
- CC#CCSC(=O)Cc1ccc([N+](=O)[O-])cc1 + hydrogen peroxide, OO = CC#CCS(=O)C(=O)Cc1ccc([N+](=O)[O-])cc1 + water, O: oxidation of the sulfur atom with hydrogen peroxide | -183 | -172
- CC(=O)CC(=O)SCCl + hydroxylamine, NO = CC(CC(=O)SCCl)=NO + water, O: oxime formation | -47 | -40
- CC(=O)CC(=O)SCCl + water, O = CC(O)(O)CC(=O)SCCl: hydration of the carbonyl group | -37 | 15
- CC(=O)CC(=O)SCCl + water, O = CC(=O)CC(=O)SCO + hydrogen chloride, Cl: exchange of chlorine for hydroxyl | 5 | 9
- CC(=O)CC(=O)SCCl + hydrogen, [H][H] = CC(O)CC(=O)SCCl: hydrogenation of the C=O bond | -66 | -27
- CC(=O)CC(=O)SC[SiH3] + water, O = CC(O)(O)CC(=O)SC[SiH3]: hydration of the carbonyl group | -37 | 15
- CC(=O)CC(=O)SC[SiH3] + methylamine, CN = CN=C(C)CC(=O)SC[SiH3] + water, O: imine formation with methylamine | -5 | -1
- CC(=O)CC(=O)SC[SiH3] + methanol, CO = COC(C)(O)CC(=O)SC[SiH3]: addition of methanol to the carbonyl group | -52 | 7
- CC(=O)CC(=O)SC[SiH3] + chlorine, ClCl = O=C(CCl)CC(=O)SC[SiH3] + hydrogen chloride, Cl: chlorination of a saturated carbon | -106 | -102
- CC(=O)CCC(=O)SC[N+](=O)[O-] + methylamine, CN = CN=C(C)CCC(=O)SC[N+](=O)[O-] + water, O: imine formation with methylamine | -4 | 1
- CC(=O)CCC(=O)SC[N+](=O)[O-] + hydroxylamine, NO = CC(CCC(=O)SC[N+](=O)[O-])=NO + water, O: oxime formation | -39 | -29
- CC(=O)CCC(=O)SC[N+](=O)[O-] + hydrogen cyanide, C#N = CC(O)(C#N)CCC(=O)SC[N+](=O)[O-]: addition of hydrogen cyanide to the carbonyl group | -37 | 12
- CC(=O)CCC(=O)SC[N+](=O)[O-] + hydrogen peroxide, OO = CC(=O)CCC(=O)S(=O)C[N+](=O)[O-] + water, O: oxidation of the sulfur atom with hydrogen peroxide | -165 | -159
- CC(=O)CCSC(=O)Cc1ccco1 + methanol, CO = COC(C)(O)CCSC(=O)Cc1ccco1: addition of methanol to the carbonyl group | -36 | 24
- CC(=O)CCSC(=O)Cc1ccco1 + methylamine, CN = CN=C(C)CCSC(=O)Cc1ccco1 + water, O: imine formation with methylamine | -2 | 7
- CC(=O)CCSC(=O)Cc1ccco1 + hydrogen, [H][H] = CC(O)CCSC(=O)Cc1ccco1: hydrogenation of the C=O bond | -66 | -24
- CC(=O)CCSC(=O)Cc1ccco1 + chlorine, ClCl = O=C(CCl)CCSC(=O)Cc1ccco1 + hydrogen chloride, Cl: chlorination of a saturated carbon | -104 | -98
- CC(=O)CSC(=O)CS(C)(=O)=O + hydroxylamine, NO = CC(CSC(=O)CS(C)(=O)=O)=NO + water, O: oxime formation | -47 | -43
- CC(=O)CSC(=O)CS(C)(=O)=O + hydrogen cyanide, C#N = CC(O)(C#N)CSC(=O)CS(C)(=O)=O: addition of hydrogen cyanide to the carbonyl group | -46 | 6
- CC(=O)CSC(=O)CS(C)(=O)=O + methane, C = CC(=O)CSC=O + CCS(C)(=O)=O: exchange of groups with methane | 30 | 18
- CC(=O)CSC(=O)CS(C)(=O)=O + methanol, CO = COC(C)(O)CSC(=O)CS(C)(=O)=O: addition of methanol to the carbonyl group | -39 | 19
- CC(=O)CSC(=O)CS(C)=O + hydrogen cyanide, C#N = CS(=O)CC(=O)SCC(C)(O)C#N: addition of hydrogen cyanide to the carbonyl group | -55 | 0
- CC(=O)CSC(=O)CS(C)=O + hydrogen peroxide, OO = CC(=O)CS(=O)C(=O)CS(C)=O + water, O: oxidation of the sulfur atom with hydrogen peroxide | -167 | -162
- CC(=O)CSC(=O)CS(C)=O + chlorine, ClCl = CC(=O)C(Cl)SC(=O)CS(C)=O + hydrogen chloride, Cl: chlorination of a saturated carbon | -96 | -93
- CC(=O)CSC(=O)CS(C)=O + methane, C = acetone, CC(C)=O + CSC(=O)CS(C)=O: exchange of groups with methane | 13 | -2